Computed reaction thermochemistry (gas phase, 298.15 K, ±0.7 kcal/mol)

| reaction | type | heat of reaction (kcal/mol) | Gibbs energy of reaction (kcal/mol) |
| --- | --- | --- | --- |
| N#CCc1ccnc(O)c1 + O[N+](=O)[O-] → N#CCc1ccnc(O)c1[N+](=O)[O-] + O | nitration of the aromatic ring with nitric acid | -23.4 | -21.2 |
| N#CCc1ccnc(O)c1 + O → NC(=O)Cc1ccnc(O)c1 | addition of water to the C≡N bond | -18.8 | -7.8 |
| NCc1ccnc(O)c1 + ClCl → NCc1cc(O)ncc1Cl + Cl | chlorination of the aromatic ring | -28.6 | -27.8 |
| NCc1ccnc(O)c1 + ClCl → NC(Cl)c1ccnc(O)c1 + Cl | chlorination of a saturated carbon | -33.4 | -32.3 |
| Nc1ccc(-c2ccnc(O)c2)cc1 + O[N+](=O)[O-] → Nc1ccc(-c2cc(O)ncc2[N+](=O)[O-])cc1 + O | nitration of the aromatic ring with nitric acid | -25.0 | -23.6 |
| Nc1ccc(-c2ccnc(O)c2)cc1 + ClCl → Nc1ccc(-c2ccnc(O)c2)c(Cl)c1 + Cl | chlorination of the aromatic ring | -27.4 | -26.7 |
| O=Cc1ccnc(O)c1 + CN → CN=Cc1ccnc(O)c1 + O | imine formation with methylamine | -6.7 | -5.4 |
| O=Cc1ccnc(O)c1 + C → C=O + Cc1ccnc(O)c1 | exchange of groups with methane | 9.6 | 7.7 |
| OB(O)c1ccnc(O)c1 + ClCl → OB(O)c1ccnc(O)c1Cl + Cl | chlorination of the aromatic ring | -28.5 | -27.6 |
| OB(O)c1ccnc(O)c1 + ClCl → OB(O)c1cc(O)ncc1Cl + Cl | chlorination of the aromatic ring | -29.4 | -28.6 |
| OCCc1ccnc(O)c1 + C → CCc1ccnc(O)c1 + CO | exchange of groups with methane | 6.3 | 4.0 |
| OCCc1ccnc(O)c1 + C → CCO + Cc1ccnc(O)c1 | exchange of groups with methane | 3.2 | 0.3 |
| Oc1cc(-c2ccc(Cl)cc2)ccn1 + ClCl → Oc1nccc(-c2ccc(Cl)cc2)c1Cl + Cl | chlorination of the aromatic ring | -25.1 | -24.4 |
| Oc1cc(-c2ccc(Cl)cc2)ccn1 + ClCl → Oc1cc(-c2ccc(Cl)cc2)cc(Cl)n1 + Cl | chlorination of the aromatic ring | -30.3 | -29.7 |
| Oc1cc(-c2ccco2)ccn1 + O[N+](=O)[O-] → O=[N+]([O-])c1cnc(O)cc1-c1ccco1 + O | nitration of the aromatic ring with nitric acid | -23.1 | -21.6 |
| Oc1cc(-c2ccco2)ccn1 + ClCl → Oc1cc(-c2ccc(Cl)o2)ccn1 + Cl | chlorination of the aromatic ring | -26.3 | -25.8 |